Bond dissociation enthalpy by substituent, computed (isolated molecules, 298.15 K, ±0.5 kcal/mol)

substituent,molecule,product,bond dissociation enthalpy (kcal/mol)
methylsulfonyl,CN(CS(C)(=O)=O)C(=O)CC(C)(C)C,CN(CS(C)(=O)=O)C(=O)[CH]C(C)(C)C + [H],94.6
methylthio,CSCN(C)C(=O)CC(C)(C)C,CSCN(C)C(=O)[CH]C(C)(C)C + [H],94.7
2-hydroxyethyl,CN(CCCO)C(=O)CC(C)(C)C,CN(CCCO)C(=O)[CH]C(C)(C)C + [H],94.7
acetamido,CC(=O)NCN(C)C(=O)CC(C)(C)C,CC(=O)NCN(C)C(=O)[CH]C(C)(C)C + [H],94.7
isopropyl,CC(C)CN(C)C(=O)CC(C)(C)C,CC(C)CN(C)C(=O)[CH]C(C)(C)C + [H],94.7
carbamoyl,CN(CC(N)=O)C(=O)CC(C)(C)C,CN(CC(N)=O)C(=O)[CH]C(C)(C)C + [H],94.8
methyl,CCN(C)C(=O)CC(C)(C)C,CCN(C)C(=O)[CH]C(C)(C)C + [H],94.8
trifluoromethyl,CN(CC(F)(F)F)C(=O)CC(C)(C)C,CN(CC(F)(F)F)C(=O)[CH]C(C)(C)C + [H],94.9
fluoro,CN(CF)C(=O)CC(C)(C)C,CN(CF)C(=O)[CH]C(C)(C)C + [H],94.9
ethyl,CCCN(C)C(=O)CC(C)(C)C,CCCN(C)C(=O)[CH]C(C)(C)C + [H],95.0
ethynyl,C#CCN(C)C(=O)CC(C)(C)C,C#CCN(C)C(=O)[CH]C(C)(C)C + [H],95.0
benzyl,CN(CCc1ccccc1)C(=O)CC(C)(C)C,CN(CCc1ccccc1)C(=O)[CH]C(C)(C)C + [H],95.2